Conformers, calculated (isolated molecules, atoms numbered as in the SMILES, hydrogens last, from a machine-learned potential, ±0.1 kcal/mol):

**COc1cocc1N**

conformer,shape,energy above the lowest (kcal/mol)
1,C1-O2-C3-C4 0°; C6-C7-N8-H14 159°,0.00
2,C1-O2-C3-C4 106°; C6-C7-N8-H14 21°,1.91

15
COc1cocc1N conformer 1, 0.00 kcal/mol
C -0.38 -2.28 -0.66
O -0.36 -0.90 -0.98
C -0.04 -0.10 0.07
C 0.28 -0.40 1.36
O 0.54 0.74 2.04
C 0.39 1.78 1.16
C 0.04 1.32 -0.06
N -0.29 2.01 -1.24
H -0.65 -2.80 -1.57
H 0.61 -2.60 -0.32
H -1.11 -2.48 0.12
H 0.35 -1.32 1.91
H 0.56 2.76 1.55
H -0.18 1.42 -2.05
H 0.23 2.86 -1.36

15
COc1cocc1N conformer 2, 1.91 kcal/mol
C 0.19 0.86 2.02
O -0.41 1.31 0.80
C -0.63 0.28 -0.07
C -1.81 -0.30 -0.39
O -1.61 -1.26 -1.33
C -0.28 -1.27 -1.62
C 0.38 -0.34 -0.88
N 1.74 -0.03 -0.80
H 1.12 0.32 1.81
H 0.40 1.74 2.61
H -0.49 0.20 2.56
H -2.81 -0.14 -0.05
H 0.04 -1.98 -2.36
H 2.26 -0.35 -1.60
H 1.89 0.96 -0.68

**CC[C@@H]1SCCCN1CCO**

conformer,shape,energy above the lowest (kcal/mol)
1,C1-C2-C3-S4 -69°; C7-N8-C9-C10 -149°; N8-C9-C10-O11 53°; C9-C10-O11-H28 -38°; C2 on C3 axial; C9 on N8 axial; hydrogen bond O11-H···N8 2.21 Å,0.00
2,C1-C2-C3-S4 -179°; C7-N8-C9-C10 -141°; N8-C9-C10-O11 -68°; C9-C10-O11-H28 178°; C2 on C3 axial; C9 on N8 axial,3.07
3,C1-C2-C3-S4 -178°; C7-N8-C9-C10 -143°; N8-C9-C10-O11 -176°; C9-C10-O11-H28 -178°; C2 on C3 axial; C9 on N8 axial,3.33
4,C1-C2-C3-S4 -61°; C7-N8-C9-C10 -132°; N8-C9-C10-O11 50°; C9-C10-O11-H28 -46°; C2 on C3 equatorial; C9 on N8 equatorial; hydrogen bond O11-H···N8 2.22 Å,3.36
5,C1-C2-C3-S4 -177°; C7-N8-C9-C10 -142°; N8-C9-C10-O11 72°; C9-C10-O11-H28 -170°; C2 on C3 axial; C9 on N8 axial,3.62

**CCO[C@@H](CF)Oc1ccc(F)cc1Sc1nsnc1Cl**

conformer,shape,energy above the lowest (kcal/mol)
1,C1-C2-O3-C4 -164°; C2-O3-C4-C5 -61°; O3-C4-C5-F6 73°; O3-C4-O7-C8 76°; C4-O7-C8-C9 -19°,0.00
2,C1-C2-O3-C4 -72°; C2-O3-C4-C5 -45°; O3-C4-C5-F6 -51°; O3-C4-O7-C8 78°; C4-O7-C8-C9 -24°,0.12
3,C1-C2-O3-C4 175°; C2-O3-C4-C5 100°; O3-C4-C5-F6 -62°; O3-C4-O7-C8 83°; C4-O7-C8-C9 -43°,0.14
4,C1-C2-O3-C4 175°; C2-O3-C4-C5 135°; O3-C4-C5-F6 -68°; O3-C4-O7-C8 63°; C4-O7-C8-C9 -94°,0.39
5,C1-C2-O3-C4 66°; C2-O3-C4-C5 -91°; O3-C4-C5-F6 -165°; O3-C4-O7-C8 78°; C4-O7-C8-C9 -19°,0.95

**[N-]=[N+]=NC(=O)CCCCC(F)(F)F**

conformer,shape,energy above the lowest (kcal/mol)
1,N2-N3-C4-O5 -1°; N3-C4-C6-C7 167°; C4-C6-C7-C8 -71°; C6-C7-C8-C9 179°; C7-C8-C9-C10 178°,0.00
2,N2-N3-C4-O5 0°; N3-C4-C6-C7 180°; C4-C6-C7-C8 180°; C6-C7-C8-C9 180°; C7-C8-C9-C10 -180°,0.19
3,N2-N3-C4-O5 1°; N3-C4-C6-C7 -173°; C4-C6-C7-C8 71°; C6-C7-C8-C9 -171°; C7-C8-C9-C10 -66°,0.62
4,N2-N3-C4-O5 1°; N3-C4-C6-C7 72°; C4-C6-C7-C8 53°; C6-C7-C8-C9 57°; C7-C8-C9-C10 171°,0.80
5,N2-N3-C4-O5 0°; N3-C4-C6-C7 -72°; C4-C6-C7-C8 -179°; C6-C7-C8-C9 -180°; C7-C8-C9-C10 -180°,0.93

**C[C@@H](CS)N[N+](=O)[O-]**

conformer,shape,energy above the lowest (kcal/mol)
1,C1-C2-C3-S4 65°; C2-C3-S4-H15 87°; C1-C2-N5-N6 176°; C2-N5-N6-O7 153°,0.00
2,C1-C2-C3-S4 67°; C2-C3-S4-H15 -73°; C1-C2-N5-N6 63°; C2-N5-N6-O7 28°,0.43
3,C1-C2-C3-S4 178°; C2-C3-S4-H15 60°; C1-C2-N5-N6 85°; C2-N5-N6-O7 -23°,0.70
4,C1-C2-C3-S4 -70°; C2-C3-S4-H15 -73°; C1-C2-N5-N6 151°; C2-N5-N6-O7 23°,1.18
5,C1-C2-C3-S4 -69°; C2-C3-S4-H15 76°; C1-C2-N5-N6 174°; C2-N5-N6-O7 156°,1.54

16
C[C@@H](CS)N[N+](=O)[O-] conformer 1, 0.00 kcal/mol
C -1.53 -0.77 0.76
C -0.56 0.28 0.24
C 0.73 0.34 1.06
S 1.74 -1.17 0.96
N -0.33 -0.02 -1.17
N 0.48 0.87 -1.86
O 1.09 0.41 -2.81
O 0.47 2.03 -1.49
H -1.09 -1.77 0.71
H -2.45 -0.77 0.17
H -1.78 -0.57 1.79
H -1.03 1.26 0.28
H 1.33 1.19 0.76
H 0.48 0.46 2.11
H 2.42 -0.83 -0.14
H 0.03 -0.95 -1.36

16
C[C@@H](CS)N[N+](=O)[O-] conformer 2, 0.43 kcal/mol
C -0.42 -0.42 -1.28
C -0.51 0.11 0.15
C -0.52 -1.00 1.20
S 1.02 -1.95 1.33
N 0.58 1.01 0.50
N 0.67 2.19 -0.22
O -0.36 2.64 -0.68
O 1.78 2.69 -0.28
H -0.46 0.41 -1.99
H 0.52 -0.96 -1.43
H -1.25 -1.09 -1.49
H -1.43 0.67 0.27
H -0.67 -0.57 2.18
H -1.35 -1.68 1.00
H 0.90 -2.64 0.19
H 1.50 0.59 0.54

16
C[C@@H](CS)N[N+](=O)[O-] conformer 3, 0.70 kcal/mol
C -0.94 1.30 -0.61
C -0.27 0.01 -0.18
C 0.56 -0.55 -1.33
S 1.48 -2.07 -0.95
N 0.63 0.23 0.95
N 0.07 0.22 2.21
O -1.12 0.46 2.30
O 0.84 0.01 3.13
H -1.60 1.12 -1.45
H -1.52 1.72 0.20
H -0.19 2.03 -0.91
H -1.03 -0.72 0.11
H -0.09 -0.72 -2.18
H 1.32 0.17 -1.62
H 0.42 -2.82 -0.64
H 1.44 -0.39 0.98

16
C[C@@H](CS)N[N+](=O)[O-] conformer 4, 1.18 kcal/mol
C -0.54 -1.50 0.65
C -0.17 -0.21 -0.06
C -0.48 1.02 0.79
S -2.25 1.33 0.97
N 1.27 -0.26 -0.32
N 1.74 0.43 -1.42
O 1.06 1.35 -1.83
O 2.82 0.07 -1.85
H 0.04 -1.62 1.56
H -0.37 -2.37 0.01
H -1.59 -1.48 0.92
H -0.70 -0.13 -1.01
H -0.09 0.88 1.80
H -0.01 1.90 0.36
H -2.46 1.76 -0.28
H 1.73 -1.16 -0.30

**COCOc1ncc(NS(=O)(=O)C2CCCCCC2)nn1**

conformer,shape,energy above the lowest (kcal/mol)
1,C1-O2-C3-O4 68°; O2-C3-O4-C5 72°; C3-O4-C5-N6 18°; C7-C8-N9-S10 -57°; C8-N9-S10-O11 56°,0.00
2,C1-O2-C3-O4 -76°; O2-C3-O4-C5 99°; C3-O4-C5-N6 180°; C7-C8-N9-S10 51°; C8-N9-S10-O11 175°,0.99
3,C1-O2-C3-O4 -132°; O2-C3-O4-C5 71°; C3-O4-C5-N6 -174°; C7-C8-N9-S10 63°; C8-N9-S10-O11 170°,1.53
4,C1-O2-C3-O4 70°; O2-C3-O4-C5 178°; C3-O4-C5-N6 180°; C7-C8-N9-S10 44°; C8-N9-S10-O11 -4°,1.81
5,C1-O2-C3-O4 69°; O2-C3-O4-C5 178°; C3-O4-C5-N6 179°; C7-C8-N9-S10 35°; C8-N9-S10-O11 145°,2.15